Computed conformers of C[C@H](S)CCC#N (gas phase, atoms numbered as in the SMILES, hydrogens last, machine-learned potential, ±0.004 eV)

conformer: shape | relative energy (eV)
1: C1-C2-S3-H12 -57°; C1-C2-C4-C5 -173°; C2-C4-C5-C6 61° | 0.000
2: C1-C2-S3-H12 158°; C1-C2-C4-C5 180°; C2-C4-C5-C6 56° | 0.010
3: C1-C2-S3-H12 -59°; C1-C2-C4-C5 -174°; C2-C4-C5-C6 178° | 0.026
4: C1-C2-S3-H12 -60°; C1-C2-C4-C5 -59°; C2-C4-C5-C6 -56° | 0.049
5: C1-C2-S3-H12 59°; C1-C2-C4-C5 -174°; C2-C4-C5-C6 176° | 0.055